Bonds broken and formed, computed (isolated molecules, 298.15 K, bond dissociation enthalpies in kJ/mol, ±2 kJ/mol)

C=CCOC(C=C)CO + hydrogen fluoride (F) → C=CCOC(C=C)CF + water (O)
Broken: C-O in C=CCOC(C=C)CO 406, F-H in hydrogen fluoride (F) 570
Formed: C-F in C=CCOC(C=C)CF 472, O-H in water (O) 496
ΔH = 976 - 968 = 8 kJ/mol

C=CCOCC=CC=O + methane (C) → acetaldehyde (CC=O) + C=CCOCC=C
Broken: C-C in C=CCOCC=CC=O 411, C-H in methane (C) 438
Formed: C-C in acetaldehyde (CC=O) 353, C-H in C=CCOCC=C 465
ΔH = 849 - 818 = 31 kJ/mol